# Geometry and vibrations, computed (gas phase, Å, at the energy minimum)

## CO/C=C/[C@@H](O)[C@@H]1CO1, C6H10O3

Vibrational wavenumbers, cm⁻¹: 68, 75, 94, 187, 250, 269, 277, 309, 330, 451, 467, 504, 651, 659, 796, 841, 872, 964, 969, 991, 1000, 1096, 1126, 1143, 1164, 1184, 1185, 1202, 1250, 1272, 1282, 1308, 1357, 1368, 1423, 1454, 1479, 1503, 1517, 1529, 1712, 2994, 3025, 3094, 3125, 3146, 3164, 3194, 3198, 3223, 3761
Zero-point energy: 99.4 kcal/mol
Entropy at 298.15 K (vibrations below 60 cm^-1 counted as 60): 401.9 J/(mol K)
Rotational constants (GHz): 3.843, 0.735, 0.698

19
C6H10O3
H -0.724 1.291 -2.064
H -1.487 2.548 1.258
H 0.683 -3.195 1.202
H -3.194 2.698 0.771
C 1.190 -2.305 0.854
H -0.266 0.575 0.902
H 2.861 -0.510 -0.214
C 0.788 -1.699 -0.409
H 1.088 -0.104 -1.776
O 1.973 -2.496 -0.338
C -0.901 1.277 -0.997
C -2.301 2.088 0.694
H 1.662 -1.687 1.605
O 2.222 0.199 -0.073
H -0.024 -2.151 -0.969
C 1.021 -0.229 -0.688
H -2.497 1.091 1.092
O -1.980 2.024 -0.683
C -0.115 0.585 -0.168

## CO/C=C/[C@@H](O)[C@H]1CO1, C6H10O3

Vibrational wavenumbers, cm⁻¹: 62, 69, 90, 178, 254, 264, 278, 305, 323, 415, 470, 483, 650, 677, 783, 834, 895, 937, 968, 981, 1014, 1101, 1106, 1155, 1166, 1177, 1185, 1193, 1247, 1259, 1280, 1301, 1340, 1388, 1420, 1445, 1478, 1503, 1517, 1527, 1708, 3025, 3065, 3093, 3126, 3144, 3163, 3189, 3192, 3227, 3777
Zero-point energy: 99.2 kcal/mol
Entropy at 298.15 K (vibrations below 60 cm^-1 counted as 60): 404.8 J/(mol K)
Rotational constants (GHz): 3.872, 0.741, 0.700

19
C6H10O3
H -1.267 -2.145 0.346
H 1.369 -2.075 -2.147
H 0.055 -1.121 -2.875
H 0.766 -0.189 -0.899
C -0.554 1.581 0.791
C -0.107 0.168 1.098
C -0.238 2.698 1.673
H -0.871 -0.317 1.708
H 0.304 2.505 2.587
C 0.077 -0.601 -0.175
O 0.520 2.473 0.470
C -0.586 -1.740 -0.391
O -0.536 -2.535 -1.481
H 1.673 0.804 1.447
C 0.340 -2.109 -2.508
H -1.410 1.664 0.131
H 0.252 -2.838 -3.306
H -0.860 3.583 1.647
O 1.072 0.192 1.886